# Proton affinities (calculated, gas phase, 298.15 K, ±3 kJ/mol)

## CCC=NCN

| ion formed | atom | proton affinity (kJ/mol) |
| --- | --- | --- |
| CCC=[NH+]CN | N | 956.8 |
| CCC=NC[NH3+] | N | 918.5 |

## CNCN(c1nc(C(C)(C)C)cc(OC)c1[N+](=O)[O-])C(N)C(C)=O

| ion formed | atom | proton affinity (kJ/mol) |
| --- | --- | --- |
| C[NH2+]CN(c1nc(C(C)(C)C)cc(OC)c1[N+](=O)[O-])C(N)C(C)=O | N | 1015.3 |
| CNCN(c1[nH+]c(C(C)(C)C)cc(OC)c1[N+](=O)[O-])C(N)C(C)=O | N | 989.5 |
| CNC[NH+](c1nc(C(C)(C)C)cc(OC)c1[N+](=O)[O-])C(N)C(C)=O | N | 969.2 |
| CNCN(c1nc(C(C)(C)C)cc(OC)c1[N+](=O)[O-])C([NH3+])C(C)=O | N | 968.7 |

## O=C(O)c1ccc2cc(C(=O)OC3CCOC3)ccc2c1

| ion formed | atom | proton affinity (kJ/mol) |
| --- | --- | --- |
| O=C(O)c1ccc2cc(C(=[OH+])OC3CCOC3)ccc2c1 | O | 892.7 |
| O=C(OC1CCOC1)c1ccc2cc(C(O)=[OH+])ccc2c1 | O | 834.7 |
| O=C(O)c1ccc2cc(C(=O)[OH+]C3CCOC3)ccc2c1 | O | 779.5 |